## Computed tautomers (gas phase, 298.15 K, ±1.9 kJ/mol)

tautomer A: tautomer B; ΔH (A to B) (kJ/mol); ΔG (A to B) (kJ/mol)
- C#Cc1ccc(C(=N)O)o1: C#Cc1ccc(C(N)=O)o1; -50; -52